Computed effects of one substituent (gas phase, 298.15 K, ±2 kJ/mol)

Bond dissociation enthalpy:

| substituent | molecule | product | bond dissociation enthalpy (kJ/mol) |
| --- | --- | --- | --- |
| vinyl | C=CC(C)(C)CC1CC1 | C=C[C](C)CC1CC1 + [CH3] | 307 |
| phenyl | CC(C)(CC1CC1)c1ccccc1 | [CH3] + C[C](CC1CC1)c1ccccc1 | 319 |
| formyl | CC(C)(C=O)CC1CC1 | [CH3] + C[C](C=O)CC1CC1 | 320 |
| ethynyl | C#CC(C)(C)CC1CC1 | C#C[C](C)CC1CC1 + [CH3] | 323 |
| acetyl | CC(=O)C(C)(C)CC1CC1 | C[C](CC1CC1)C(C)=O + [CH3] | 327 |
| dimethylamino | CN(C)C(C)(C)CC1CC1 | C[C](CC1CC1)N(C)C + [CH3] | 336 |
| carboxy | CC(C)(CC1CC1)C(=O)O | [CH3] + C[C](CC1CC1)C(=O)O | 336 |
| cyano | CC(C)(C#N)CC1CC1 | [CH3] + C[C](C#N)CC1CC1 | 337 |
| methoxycarbonyl | COC(=O)C(C)(C)CC1CC1 | COC(=O)[C](C)CC1CC1 + [CH3] | 339 |
| carbamoyl | CC(C)(CC1CC1)C(N)=O | [CH3] + C[C](CC1CC1)C(N)=O | 340 |
| amino | CC(C)(N)CC1CC1 | [CH3] + C[C](N)CC1CC1 | 342 |
| methylthio | CSC(C)(C)CC1CC1 | CS[C](C)CC1CC1 + [CH3] | 346 |
| mercapto | CC(C)(S)CC1CC1 | [CH3] + C[C](S)CC1CC1 | 347 |
| tert-butyl | CC(C)(C)C(C)(C)CC1CC1 | C[C](CC1CC1)C(C)(C)C + [CH3] | 349 |
| acetamido | CC(=O)NC(C)(C)CC1CC1 | C[C](CC1CC1)NC(C)=O + [CH3] | 352 |
| cyclopropyl | CC(C)(CC1CC1)C1CC1 | [CH3] + C[C](CC1CC1)C1CC1 | 355 |
| nitro | CC(C)(CC1CC1)[N+](=O)[O-] | [CH3] + C[C](CC1CC1)[N+](=O)[O-] | 355 |
| hydroxy | CC(C)(O)CC1CC1 | [CH3] + C[C](O)CC1CC1 | 357 |
| isopropyl | CC(C)C(C)(C)CC1CC1 | C[C](CC1CC1)C(C)C + [CH3] | 358 |
| methoxy | COC(C)(C)CC1CC1 | CO[C](C)CC1CC1 + [CH3] | 358 |
| methylsulfonyl | CC(C)(CC1CC1)S(C)(=O)=O | [CH3] + C[C](CC1CC1)S(C)(=O)=O | 360 |
| ethyl | CCC(C)(C)CC1CC1 | CC[C](C)CC1CC1 + [CH3] | 363 |
| benzyl | CC(C)(Cc1ccccc1)CC1CC1 | [CH3] + C[C](Cc1ccccc1)CC1CC1 | 363 |
| methyl | CC(C)(C)CC1CC1 | [CH3] + C[C](C)CC1CC1 | 365 |
| aminomethyl | CC(C)(CN)CC1CC1 | [CH3] + C[C](CN)CC1CC1 | 365 |
| hydroxymethyl | CC(C)(CO)CC1CC1 | [CH3] + C[C](CO)CC1CC1 | 367 |
| chloro | CC(C)(Cl)CC1CC1 | [CH3] + C[C](Cl)CC1CC1 | 367 |
| H | CC(C)CC1CC1 | [CH3] + C[CH]CC1CC1 | 369 |
| bromo | CC(C)(Br)CC1CC1 | [CH3] + C[C](Br)CC1CC1 | 370 |
| trifluoromethyl | CC(C)(CC1CC1)C(F)(F)F | [CH3] + C[C](CC1CC1)C(F)(F)F | 371 |
| acetoxy | CC(=O)OC(C)(C)CC1CC1 | C[C](CC1CC1)OC(C)=O + [CH3] | 372 |
| fluoro | CC(C)(F)CC1CC1 | [CH3] + C[C](F)CC1CC1 | 381 |

| substituent | molecule | product | bond dissociation enthalpy (kJ/mol) |
| --- | --- | --- | --- |
| dimethylamino | CN(C)c1ccc2nc(C(F)(F)F)[nH]c2c1 | CN(C)c1ccc2c(c1)[N]C(C(F)(F)F)=N2 + [H] | 370 |
| amino | Nc1ccc2nc(C(F)(F)F)[nH]c2c1 | Nc1ccc2c(c1)[N]C(C(F)(F)F)=N2 + [H] | 379 |
| methylthio | CSc1ccc2nc(C(F)(F)F)[nH]c2c1 | CSc1ccc2c(c1)[N]C(C(F)(F)F)=N2 + [H] | 393 |
| methoxy | COc1ccc2nc(C(F)(F)F)[nH]c2c1 | COc1ccc2c(c1)[N]C(C(F)(F)F)=N2 + [H] | 396 |
| hydroxy | Oc1ccc2nc(C(F)(F)F)[nH]c2c1 | Oc1ccc2c(c1)[N]C(C(F)(F)F)=N2 + [H] | 399 |
| mercapto | FC(F)(F)c1nc2ccc(S)cc2[nH]1 | FC(F)(F)C1=Nc2ccc(S)cc2[N]1 + [H] | 401 |
| vinyl | C=Cc1ccc2nc(C(F)(F)F)[nH]c2c1 | C=Cc1ccc2c(c1)[N]C(C(F)(F)F)=N2 + [H] | 405 |
| acetamido | CC(=O)Nc1ccc2nc(C(F)(F)F)[nH]c2c1 | CC(=O)Nc1ccc2c(c1)[N]C(C(F)(F)F)=N2 + [H] | 405 |
| cyclopropyl | FC(F)(F)c1nc2ccc(C3CC3)cc2[nH]1 | FC(F)(F)C1=Nc2ccc(C3CC3)cc2[N]1 + [H] | 406 |
| methyl | Cc1ccc2nc(C(F)(F)F)[nH]c2c1 | Cc1ccc2c(c1)[N]C(C(F)(F)F)=N2 + [H] | 412 |
| isopropyl | CC(C)c1ccc2nc(C(F)(F)F)[nH]c2c1 | CC(C)c1ccc2c(c1)[N]C(C(F)(F)F)=N2 + [H] | 413 |
| ethyl | CCc1ccc2nc(C(F)(F)F)[nH]c2c1 | CCc1ccc2c(c1)[N]C(C(F)(F)F)=N2 + [H] | 413 |
| tert-butyl | CC(C)(C)c1ccc2nc(C(F)(F)F)[nH]c2c1 | CC(C)(C)c1ccc2c(c1)[N]C(C(F)(F)F)=N2 + [H] | 414 |
| ethynyl | C#Cc1ccc2nc(C(F)(F)F)[nH]c2c1 | C#Cc1ccc2c(c1)[N]C(C(F)(F)F)=N2 + [H] | 414 |
| acetoxy | CC(=O)Oc1ccc2nc(C(F)(F)F)[nH]c2c1 | CC(=O)Oc1ccc2c(c1)[N]C(C(F)(F)F)=N2 + [H] | 414 |
| aminomethyl | NCc1ccc2nc(C(F)(F)F)[nH]c2c1 | NCc1ccc2c(c1)[N]C(C(F)(F)F)=N2 + [H] | 415 |
| fluoro | Fc1ccc2nc(C(F)(F)F)[nH]c2c1 | Fc1ccc2c(c1)[N]C(C(F)(F)F)=N2 + [H] | 415 |
| chloro | FC(F)(F)c1nc2ccc(Cl)cc2[nH]1 | FC(F)(F)C1=Nc2ccc(Cl)cc2[N]1 + [H] | 417 |
| hydroxymethyl | OCc1ccc2nc(C(F)(F)F)[nH]c2c1 | OCc1ccc2c(c1)[N]C(C(F)(F)F)=N2 + [H] | 417 |
| H | FC(F)(F)c1nc2ccccc2[nH]1 | FC(F)(F)C1=Nc2ccccc2[N]1 + [H] | 420 |
| acetyl | CC(=O)c1ccc2nc(C(F)(F)F)[nH]c2c1 | CC(=O)c1ccc2c(c1)[N]C(C(F)(F)F)=N2 + [H] | 424 |
| methoxycarbonyl | COC(=O)c1ccc2nc(C(F)(F)F)[nH]c2c1 | COC(=O)c1ccc2c(c1)[N]C(C(F)(F)F)=N2 + [H] | 425 |
| carboxy | O=C(O)c1ccc2nc(C(F)(F)F)[nH]c2c1 | O=C(O)c1ccc2c(c1)[N]C(C(F)(F)F)=N2 + [H] | 429 |
| carbamoyl | NC(=O)c1ccc2nc(C(F)(F)F)[nH]c2c1 | NC(=O)c1ccc2c(c1)[N]C(C(F)(F)F)=N2 + [H] | 429 |
| cyano | N#Cc1ccc2nc(C(F)(F)F)[nH]c2c1 | N#Cc1ccc2c(c1)[N]C(C(F)(F)F)=N2 + [H] | 430 |
| bromo | FC(F)(F)c1nc2ccc(Br)cc2[nH]1 | FC(F)(F)C1=Nc2ccc(Br)cc2[N]1 + [H] | 431 |
| formyl | O=Cc1ccc2nc(C(F)(F)F)[nH]c2c1 | O=Cc1ccc2c(c1)[N]C(C(F)(F)F)=N2 + [H] | 431 |
| methylsulfonyl | CS(=O)(=O)c1ccc2nc(C(F)(F)F)[nH]c2c1 | CS(=O)(=O)c1ccc2c(c1)[N]C(C(F)(F)F)=N2 + [H] | 431 |
| trifluoromethyl | FC(F)(F)c1ccc2nc(C(F)(F)F)[nH]c2c1 | FC(F)(F)C1=Nc2ccc(C(F)(F)F)cc2[N]1 + [H] | 433 |
| nitro | O=[N+]([O-])c1ccc2nc(C(F)(F)F)[nH]c2c1 | O=[N+]([O-])c1ccc2c(c1)[N]C(C(F)(F)F)=N2 + [H] | 437 |

Proton affinity:

| substituent | molecule | product | proton affinity (kJ/mol) |
| --- | --- | --- | --- |
| cyano | N#Cc1ccc2ccc(C#N)nc2c1 | N#Cc1ccc2ccc(C#N)[nH+]c2c1 | 861 |
| nitro | N#Cc1ccc2ccc([N+](=O)[O-])nc2c1 | N#Cc1ccc2ccc([N+](=O)[O-])[nH+]c2c1 | 861 |
| fluoro | N#Cc1ccc2ccc(F)nc2c1 | N#Cc1ccc2ccc(F)[nH+]c2c1 | 870 |
| trifluoromethyl | N#Cc1ccc2ccc(C(F)(F)F)nc2c1 | N#Cc1ccc2ccc(C(F)(F)F)[nH+]c2c1 | 876 |
| methylsulfonyl | CS(=O)(=O)c1ccc2ccc(C#N)cc2n1 | CS(=O)(=O)c1ccc2ccc(C#N)cc2[nH+]1 | 887 |
| chloro | N#Cc1ccc2ccc(Cl)nc2c1 | N#Cc1ccc2ccc(Cl)[nH+]c2c1 | 888 |
| bromo | N#Cc1ccc2ccc(Br)nc2c1 | N#Cc1ccc2ccc(Br)[nH+]c2c1 | 891 |
| formyl | N#Cc1ccc2ccc(C=O)nc2c1 | N#Cc1ccc2ccc(C=O)[nH+]c2c1 | 894 |
| hydroxy | N#Cc1ccc2ccc(O)nc2c1 | N#Cc1ccc2ccc(O)[nH+]c2c1 | 896 |
| carboxy | N#Cc1ccc2ccc(C(=O)O)nc2c1 | N#Cc1ccc2ccc(C(=O)O)[nH+]c2c1 | 899 |
| carbamoyl | N#Cc1ccc2ccc(C(N)=O)nc2c1 | N#Cc1ccc2ccc(C(N)=O)[nH+]c2c1 | 903 |
| mercapto | N#Cc1ccc2ccc(S)nc2c1 | N#Cc1ccc2ccc(S)[nH+]c2c1 | 905 |
| acetyl | CC(=O)c1ccc2ccc(C#N)cc2n1 | CC(=O)c1ccc2ccc(C#N)cc2[nH+]1 | 911 |
| H | N#Cc1ccc2cccnc2c1 | N#Cc1ccc2ccc[nH+]c2c1 | 911 |
| methoxy | COc1ccc2ccc(C#N)cc2n1 | COc1ccc2ccc(C#N)cc2[nH+]1 | 912 |
| ethynyl | C#Cc1ccc2ccc(C#N)cc2n1 | C#Cc1ccc2ccc(C#N)cc2[nH+]1 | 916 |
| methylthio | CSc1ccc2ccc(C#N)cc2n1 | CSc1ccc2ccc(C#N)cc2[nH+]1 | 919 |
| methoxycarbonyl | COC(=O)c1ccc2ccc(C#N)cc2n1 | COC(=O)c1ccc2ccc(C#N)cc2[nH+]1 | 926 |
| acetoxy | CC(=O)Oc1ccc2ccc(C#N)cc2n1 | CC(=O)Oc1ccc2ccc(C#N)cc2[nH+]1 | 927 |
| vinyl | C=Cc1ccc2ccc(C#N)cc2n1 | C=Cc1ccc2ccc(C#N)cc2[nH+]1 | 928 |
| methyl | Cc1ccc2ccc(C#N)cc2n1 | Cc1ccc2ccc(C#N)cc2[nH+]1 | 928 |
| amino | N#Cc1ccc2ccc(N)nc2c1 | N#Cc1ccc2ccc(N)[nH+]c2c1 | 933 |
| hydroxymethyl | N#Cc1ccc2ccc(CO)nc2c1 | N#Cc1ccc2ccc(CO)[nH+]c2c1 | 934 |
| cyclopropyl | N#Cc1ccc2ccc(C3CC3)nc2c1 | N#Cc1ccc2ccc(C3CC3)[nH+]c2c1 | 935 |
| ethyl | CCc1ccc2ccc(C#N)cc2n1 | CCc1ccc2ccc(C#N)cc2[nH+]1 | 936 |
| isopropyl | CC(C)c1ccc2ccc(C#N)cc2n1 | CC(C)c1ccc2ccc(C#N)cc2[nH+]1 | 937 |
| phenyl | N#Cc1ccc2ccc(-c3ccccc3)nc2c1 | N#Cc1ccc2ccc(-c3ccccc3)[nH+]c2c1 | 940 |
| tert-butyl | CC(C)(C)c1ccc2ccc(C#N)cc2n1 | CC(C)(C)c1ccc2ccc(C#N)cc2[nH+]1 | 944 |
| dimethylamino | CN(C)c1ccc2ccc(C#N)cc2n1 | CN(C)c1ccc2ccc(C#N)cc2[nH+]1 | 960 |
| aminomethyl | N#Cc1ccc2ccc(CN)nc2c1 | N#Cc1ccc2ccc(CN)[nH+]c2c1 | 961 |